Computed tautomeric equilibria (gas phase, 298.15 K, ±0.4 kcal/mol)

tautomer A,tautomer B,ΔH (A to B) (kcal/mol),ΔG (A to B) (kcal/mol)
COCC=CC(=O)CO,COCC=CC(O)=CO,8.2,8.4
COCC=CC(=O)CO,COCC=CC(O)C=O,6.4,6.6
COCC=CC(=O)CS,COCC=CC(O)C=S,15.2,16.0
COCC=CC(=O)CS,COCC=CC(O)=CS,6.4,6.9
CSCC(=O)C=CCN,CSC=C(O)C=CCN,5.0,5.3
CSCC(=O)C=CCO,CSC=C(O)C=CCO,4.9,5.2
CSCC(=O)C=CCS,CSC=C(O)C=CCS,4.5,4.7
CSCC=CC(=O)CF,CSCC=CC(O)=CF,7.1,7.8
CSCC=CC(=O)CN,CSCC=CC(O)C=N,9.2,10.0
CSCC=CC(=O)CN,CSCC=CC(O)=CN,4.5,5.2
N#CCC=CC(=O)CF,N#CCC=CC(O)=CF,10.2,10.7
N#CCC=CC(=O)CF,N#CC=CCC(O)=CF,8.0,8.6
N#CCC=CC(=O)CF,N#CC=CC=C(O)CF,2.2,2.7
N#CCC=CC(=O)CF,N#CC=CCC(=O)CF,-0.8,-0.8